# Calculated tautomeric equilibria (gas phase, 298.15 K, ±2 kJ/mol)

| tautomer A | tautomer B | ΔH (A to B) (kJ/mol) | ΔG (A to B) (kJ/mol) |
| --- | --- | --- | --- |
| CCc1nc(C(=O)OC)co1 | CC=C1NC(C(=O)OC)=CO1 | 94 | 92 |